Conformers of FC(F)(F)C1CCN(C2CC2)CC1 (computed, isolated molecules, atoms numbered as in the SMILES, hydrogens last, from a machine-learned potential, ±0.4 kJ/mol)

| conformer | shape | energy above the lowest (kJ/mol) |
| --- | --- | --- |
| 1 | F1-C2-C5-C6 62°; C7-N8-C9-C10 -153°; C2 on C5 equatorial; C9 on N8 equatorial | 0.00 |
| 2 | F1-C2-C5-C6 -62°; C7-N8-C9-C10 -151°; C2 on C5 equatorial; C9 on N8 axial | 10.19 |
| 3 | F1-C2-C5-C6 -59°; C7-N8-C9-C10 74°; C2 on C5 equatorial; C9 on N8 equatorial | 18.73 |
| 4 | F1-C2-C5-C6 -178°; C7-N8-C9-C10 -153° | 24.59 |
| 5 | F1-C2-C5-C6 57°; C7-N8-C9-C10 -149° | 32.46 |